# Calculated reaction thermochemistry (isolated molecules, 298.15 K, from a machine-learned potential, ±0.5 kcal/mol)

{"reaction": "NC(=S)CS + methane (C) → CCS + NC=S", "reaction_enthalpy_kcal_per_mol": 8.3, "delta_g_kcal_per_mol": 6.1}
{"reaction": "NC(=S)CS + chlorine (ClCl) → NC(=S)C(S)Cl + hydrogen chloride (Cl)", "reaction_enthalpy_kcal_per_mol": -25.3, "delta_g_kcal_per_mol": -24.6}